## Calculated electron affinities of radicals (isolated molecules, 298.15 K, machine-learned potential, ±2 kJ/mol)

radical,anion,electron affinity (kJ/mol)
C=CC=COP([O])(=O)O,C=CC=COP(=O)([O-])O,455
C=COP([O])(=O)O,C=COP(=O)([O-])O,444
CC=COP([O])(=O)O,CC=COP(=O)([O-])O,444
CCC=COP([O])(=O)O,CCC=COP(=O)([O-])O,440